**Reaction enthalpies from bond strengths (computed, isolated molecules, 298.15 K, bond dissociation enthalpies in kJ/mol, from a machine-learned potential, ±2 kJ/mol)**

CC(=O)CC1C=CCC1 + ClCl (chlorine) → Cl (hydrogen chloride) + CC(=O)CC1C=CC(Cl)C1
Broken: H-C in CC(=O)CC1C=CCC1 353, Cl-Cl in ClCl (chlorine) 242
Formed: H-Cl in Cl (hydrogen chloride) 431, C-Cl in CC(=O)CC1C=CC(Cl)C1 297
ΔH = 595 - 728 = -133 kJ/mol

CC(=O)OC1=CCCC1 + Br (hydrogen bromide) → CBr (bromomethane) + O=COC1=CCCC1
Broken: C-C in CC(=O)OC1=CCCC1 390, Br-H in Br (hydrogen bromide) 365
Formed: C-Br in CBr (bromomethane) 294, C-H in O=COC1=CCCC1 410
ΔH = 755 - 704 = 51 kJ/mol

CC(=O)OC1C=CCC1 + N (ammonia) → CC(N)=O (acetamide) + OC1C=CCC1
Broken: C-O in CC(=O)OC1C=CCC1 420, N-H in N (ammonia) 449
Formed: C-N in CC(N)=O (acetamide) 410, O-H in OC1C=CCC1 442
ΔH = 869 - 852 = 17 kJ/mol

CC(C)C1C=CCC1 + [H][H] (hydrogen) → CCC1C=CCC1 + C (methane)
Broken: C-C in CC(C)C1C=CCC1 370, H-H in [H][H] (hydrogen) 435
Formed: C-H in CCC1C=CCC1 414, C-H in C (methane) 438
ΔH = 805 - 852 = -47 kJ/mol

CC1=CCCC1C#N + OO (hydrogen peroxide) → CC1=CCCC1O + N#CO
Broken: C-C in CC1=CCCC1C#N 445, O-O in OO (hydrogen peroxide) 210
Formed: C-O in CC1=CCCC1O 341, C-O in N#CO 492
ΔH = 655 - 833 = -178 kJ/mol